Calculated geometry (isolated molecules, Å, at the energy minimum):

27
C11H10N6
C 0.813 1.432 0.349
C -0.974 -0.171 0.630
H 4.265 1.126 3.118
H -3.126 -2.957 -2.264
C -0.317 -0.770 1.671
N 2.716 1.340 1.806
N -1.007 -2.667 -2.341
C 0.941 -0.274 2.083
H -1.940 -0.542 0.311
C 1.508 0.834 1.423
C -1.127 1.536 -1.226
H 0.293 0.818 -2.706
H -1.288 1.285 -3.373
H 1.269 2.281 -0.142
N 2.859 -0.341 3.512
C 1.696 -0.823 3.144
C -2.296 -2.278 -2.330
H 1.317 -1.680 3.690
H -2.205 1.487 -1.078
N -0.303 -1.563 -2.439
C 3.306 0.734 2.806
N -1.175 -0.574 -2.488
C -0.408 0.941 -0.047
H -0.853 2.585 -1.342
C -0.779 0.822 -2.531
N -2.439 -0.962 -2.418
H -0.747 -1.620 2.183

Structure: c1ncc2ccc(CCn3ncnn3)cc2n1

24
C11H10O3
H -3.766 0.081 -2.855
C -1.646 -0.262 -0.263
H -3.474 -3.076 0.025
C 0.546 0.551 -0.236
H 3.956 2.626 1.143
C -2.073 -1.473 0.253
O 0.800 0.121 -1.326
C -2.240 0.313 -1.374
H 4.640 1.240 2.013
C 3.117 -0.442 0.685
H -4.559 -2.088 -1.966
H -1.585 -1.883 1.126
O -0.624 0.411 0.414
C -3.294 -0.354 -1.986
C 3.718 1.749 1.743
H -1.880 1.261 -1.748
C 2.814 0.828 0.985
C -3.130 -2.131 -0.368
H 3.228 2.109 2.645
H 2.446 -1.070 0.117
C 1.509 1.400 0.592
C -3.739 -1.574 -1.486
O 1.177 2.531 0.874
H 4.060 -0.870 0.993

Structure: C=C(C)C(=O)C(=O)Oc1ccccc1